**Calculated geometry (isolated molecules, Å, at the energy minimum)**

20
C8H8O4
H 1.273 -1.676 -1.094
H 0.823 0.334 3.221
H -0.187 1.215 2.047
C 1.839 0.362 -1.137
H -3.068 1.296 -1.415
H 1.393 1.857 2.483
O 1.762 -0.990 1.222
C -2.403 0.535 -1.053
C -1.269 -1.136 -0.115
C -2.517 -0.432 -0.111
O -1.179 0.486 -1.644
O 1.596 0.960 0.100
C -0.499 -0.542 -1.061
C 0.830 0.940 2.323
H 0.943 -0.831 -2.612
O 2.695 0.805 -1.832
H -3.379 -0.625 0.502
C 0.892 -0.755 -1.528
H -0.976 -1.966 0.504
C 1.433 0.162 1.199

Structure: CC(=O)OC(=O)Cc1ccco1

20
C7H7NO5
H 1.360 2.936 0.181
H 0.387 -2.023 0.539
H -4.194 -1.517 0.336
C -3.438 -1.526 -0.440
H -3.579 -0.686 -1.116
O -0.266 1.046 0.170
C -2.083 -1.438 0.184
H 0.878 -1.450 -1.076
O -1.113 -1.415 -0.766
C 2.358 1.715 -1.187
C 2.226 1.318 1.260
H 3.126 2.975 0.310
N 2.425 1.178 -2.208
O 2.741 1.494 2.315
C 0.193 -1.294 -0.245
C 0.434 0.089 0.300
O 1.625 0.103 0.979
C 2.267 2.335 0.131
O -1.836 -1.397 1.359
H -3.510 -2.440 -1.026

Structure: CC(=O)OCC(=O)OC(=O)CC#N

29
C10H14O5
C -2.335 2.922 -1.945
H 1.413 -4.592 3.904
C 0.077 -0.052 -1.063
C 1.490 -3.112 2.390
O 2.371 -2.575 1.513
H -1.355 2.497 0.489
H 2.638 -1.137 0.127
O -0.131 -1.391 -0.858
C -1.062 2.103 -1.638
C 2.125 -4.209 3.183
H 1.320 -0.804 1.264
C -1.202 0.607 -1.489
O 0.800 -3.372 -0.542
C 1.814 -1.575 0.679
H 3.013 -3.835 3.687
H -1.515 0.134 -2.424
O 0.354 -2.729 2.484
H 2.436 -5.001 2.505
H -1.968 0.353 -0.753
C -0.871 2.964 -0.371
H -3.215 2.446 -1.511
H -0.280 2.336 -2.360
H 0.143 3.246 -0.100
H -2.542 3.175 -2.982
C 0.832 -2.212 -0.290
O 1.144 0.479 -0.943
C -1.788 4.027 -1.014
H -1.210 4.763 -1.571
H -2.496 4.545 -0.372

Structure: CC(=O)OCC(=O)OC(=O)CC1CCC1

21
C7H8O6
H 1.047 4.331 -0.193
O 0.091 -0.232 0.955
H -1.265 1.048 -1.580
C -0.279 2.693 0.117
C -1.263 -2.514 -0.056
C -0.430 -0.252 -0.119
C -0.018 -3.002 0.638
H 0.316 0.342 -2.000
O 0.429 1.911 -0.736
C 0.562 3.816 0.633
H 0.099 -2.500 1.599
H 2.138 -3.320 0.323
C -0.280 0.782 -1.204
O -1.426 2.473 0.398
O -1.278 -1.229 -0.563
O 1.384 -2.176 -1.143
H -0.160 -4.065 0.829
H -0.059 4.500 1.199
H 1.340 3.406 1.273
O -2.218 -3.199 -0.248
C 1.269 -2.814 -0.126

Structure: CC(=O)OCC(=O)OC(=O)CC=O